Calculated positions (Å), displacements from the relaxed shape (Å), forces (eV/Å, ±0.009) and work on the way back, half of force times distance (eV), a distorted molecule. Atoms in the order of the SMILES, hydrogens last

FCCO/C=C\c1cccs1

F1: at (2.300, -0.636, 2.765); moved by (0.074, 0.051, 0.046); force (-2.719, -0.300, -0.393); work (0.117)
C2: at (0.866, -1.189, 2.764); moved by (-0.101, 0.049, -0.124); force (6.226, -1.247, 8.002); work (0.841)
C3: at (-0.114, -0.218, 2.667); moved by (-0.023, -0.002, 0.092); force (6.961, 1.759, -6.873); work (0.398)
O4: at (-0.069, 0.064, 1.289); moved by (0.113, 0.004, 0.101); force (-2.602, -0.075, -2.175); work (0.257)
C5: at (0.650, 1.009, 0.749); moved by (-0.036, 0.015, 0.032); force (2.502, 3.918, -4.414); work (0.086)
C6: at (0.759, 1.440, -0.687); moved by (0.004, 0.123, -0.106); force (-4.944, -5.843, 4.114); work (0.587)
C7: at (-0.114, 0.791, -1.781); moved by (-0.088, 0.050, -0.124); force (1.631, -0.900, 2.452); work (0.246)
C8: at (-1.044, -0.387, -1.638); moved by (-0.072, -0.127, 0.013); force (4.682, 7.937, -9.640); work (0.735)
C9: at (-1.527, -0.432, -3.010); moved by (-0.026, 0.096, -0.070); force (-1.596, -3.838, 0.928); work (0.196)
C10: at (-0.915, 0.334, -4.020); moved by (0.042, 0.069, -0.109); force (-3.619, -3.868, 1.938); work (0.315)
S11: at (0.220, 1.267, -3.450); moved by (0.019, -0.074, -0.189); force (2.406, 2.408, 3.317); work (0.380)
H12: at (1.036, -2.051, 2.263); moved by (0.153, 0.042, 0.045); force (-0.617, -2.119, -2.382); work (0.145)
H13: at (0.833, -1.529, 3.914); moved by (-0.046, 0.037, -0.010); force (0.032, 0.349, -2.143); work (-0.016)
H14: at (-0.913, -0.578, 2.905); moved by (0.150, 0.032, 0.034); force (-9.368, -3.728, 2.285); work (0.723)
H15: at (0.116, 0.572, 3.183); moved by (0.018, -0.131, 0.048); force (1.219, 4.454, 3.095); work (0.206)
H16: at (1.332, 1.642, 1.367); moved by (0.011, 0.174, -0.086); force (-0.702, -0.905, 0.021); work (0.083)
H17: at (1.478, 2.131, -0.792); moved by (0.008, 0.045, 0.044); force (2.166, 2.406, -0.863); work (-0.044)
H18: at (-1.340, -0.683, -0.787); moved by (-0.073, 0.088, -0.036); force (-2.280, -2.550, 5.749); work (0.132)
H19: at (-2.256, -1.340, -3.144); moved by (-0.005, -0.063, -0.006); force (1.077, 2.162, -0.666); work (0.069)
H20: at (-1.258, 0.301, -4.980); moved by (-0.082, 0.030, -0.015); force (-0.455, -0.020, -2.349); work (-0.036)

Sum of the work: 5.423 eV. Energy above the relaxed shape: 5.433 eV